Bond dissociation enthalpies (calculated, gas phase, 298.15 K, some bonds left out, ±0.5 kcal/mol):

COC(=O)CC(O)CN(C)C:

bond	radicals formed	bond dissociation enthalpy (kcal/mol)
O-H	COC(=O)CC([O])CN(C)C + hydrogen atom, [H]	106.5
C-O	methoxy radical, C[O] + CN(C)CC(O)C[C]=O	100.5
C-H	[CH2]OC(=O)CC(O)CN(C)C + hydrogen atom, [H]	99.4
C-O	COC(=O)C[CH]CN(C)C + hydroxyl radical, [OH]	97.6
C-H	COC(=O)[CH]C(O)CN(C)C + hydrogen atom, [H]	95.0
C-C	CO[C]=O + [CH2]C(O)CN(C)C	94.8
C-H	[CH2]N(C)CC(O)CC(=O)OC + hydrogen atom, [H]	93.4
C-H	COC(=O)CC(O)[CH]N(C)C + hydrogen atom, [H]	92.8
C-H	COC(=O)C[C](O)CN(C)C + hydrogen atom, [H]	92.8
C-O	methyl radical, [CH3] + CN(C)CC(O)CC([O])=O	88.0
C-C	[CH2]C(=O)OC + CN(C)C[CH]O	82.0
C-N	[CH2]C(O)CC(=O)OC + C[N]C	80.5
C-N	C[N]CC(O)CC(=O)OC + methyl radical, [CH3]	78.4
C-C	COC(=O)C[CH]O + [CH2]N(C)C	78.4

Clc1cscn1:

bond	radicals formed	bond dissociation enthalpy (kcal/mol)
C-H	Clc1[c]scn1 + hydrogen atom, [H]	120.3
C-H	Clc1cs[c]n1 + hydrogen atom, [H]	112.4
C-Cl	chlorine atom, [Cl] + [c]1cscn1	96.8

CS(=O)C(Cc1ccc(Cl)cc1)C(=O)O:

bond	radicals formed	bond dissociation enthalpy (kcal/mol)
C-H	CS(=O)C(Cc1c[c]c(Cl)cc1)C(=O)O + hydrogen atom, [H]	114.7
O-H	CS(=O)C(Cc1ccc(Cl)cc1)C([O])=O + hydrogen atom, [H]	113.3
C-H	CS(=O)C(Cc1[c]cc(Cl)cc1)C(=O)O + hydrogen atom, [H]	112.9
C-O	CS(=O)C([C]=O)Cc1ccc(Cl)cc1 + hydroxyl radical, [OH]	112.3
C-C	[CH2]C(C(=O)O)S(C)=O + Clc1cc[c]cc1	102.4
C-H	[CH2]S(=O)C(Cc1ccc(Cl)cc1)C(=O)O + hydrogen atom, [H]	101.9
C-Cl	CS(=O)C(Cc1cc[c]cc1)C(=O)O + chlorine atom, [Cl]	97.0
C-H	CS(=O)[C](Cc1ccc(Cl)cc1)C(=O)O + hydrogen atom, [H]	92.4
C-C	CS(=O)[CH]Cc1ccc(Cl)cc1 + O=[C]O	90.5
C-H	CS(=O)C([CH]c1ccc(Cl)cc1)C(=O)O + hydrogen atom, [H]	89.6
C-C	CS(=O)[CH]C(=O)O + [CH2]c1ccc(Cl)cc1	74.9
C-S	methyl radical, [CH3] + O=[S]C(Cc1ccc(Cl)cc1)C(=O)O	57.8
C-S	C[S]=O + O=C(O)[CH]Cc1ccc(Cl)cc1	48.3

CC(C)CC(=O)OCS(C)=O:

bond	radicals formed	bond dissociation enthalpy (kcal/mol)
C-H	[CH2]C(C)CC(=O)OCS(C)=O + hydrogen atom, [H]	102.1
C-H	[CH2]S(=O)COC(=O)CC(C)C + hydrogen atom, [H]	101.1
C-H	CC(C)CC(=O)O[CH]S(C)=O + hydrogen atom, [H]	98.2
C-H	C[C](C)CC(=O)OCS(C)=O + hydrogen atom, [H]	97.4
C-C	[CH2]C(C)C + CS(=O)CO[C]=O	95.0
C-H	CC(C)[CH]C(=O)OCS(C)=O + hydrogen atom, [H]	94.4
C-C	methyl radical, [CH3] + C[CH]CC(=O)OCS(C)=O	89.4
C-O	CC(C)CC([O])=O + [CH2]S(C)=O	85.4
C-C	isopropyl radical, C[CH]C + [CH2]C(=O)OCS(C)=O	85.1
C-S	CC(C)CC(=O)OC[S]=O + methyl radical, [CH3]	54.5
C-S	[CH2]OC(=O)CC(C)C + C[S]=O	50.0